# Computed enthalpies of isomers (gas phase, 298.15 K, ±0.2 kcal/mol)

## C13H20ClF3N4O2S

isomer: enthalpy above the lowest of these (kcal/mol)
CO[C@H]1SC[C@H]2N[C@H](C(=O)[C@@H]3CCN(C(F)(F)F)CN3)[C@@H](N)[C@]21Cl: 0.0
CO[C@H]1SC[C@@H]2N[C@H](C(=O)[C@H]3CCN(C(F)(F)F)CN3)[C@H](N)[C@@]12Cl: 2.5
CO[C@H]1SC[C@H]2N[C@@H](C(=O)[C@@H]3CCN(C(F)(F)F)CN3)[C@@H](N)[C@]21Cl: 2.8
CO[C@H]1SC[C@H]2N[C@@H](C(=O)[C@H]3CCN(C(F)(F)F)CN3)[C@H](N)[C@@]21Cl: 9.6

## C10H9ClO2

O=C(/C=C\[C@H](O)Cl)c1ccccc1: 0.0
O=C(/C=C/[C@H](O)Cl)c1ccccc1: 0.3

## C9H12N2O3

COc1cc(CC/C=N\O)cn1C=O: 0.0
COc1cc(CC/C=N/O)cn1C=O: 0.0